Electron affinities of radicals (calculated, isolated molecules, 298.15 K, machine-learned potential, ±0.02 eV)

radical             anion                electron affinity (eV)
[CH2]C(=O)OC(C)CCC  [CH2-]C(=O)OC(C)CCC  1.792